A distorted molecule: calculated positions (Å), displacements from the relaxed shape (Å), forces (eV/Å, ±0.009) and work on the way back, half of force times distance (eV); atoms in the order of the SMILES, hydrogens last

# NC[C@H](c1ccccc1)c1cccs1

atom,x (Å),y (Å),z (Å),dx (Å),dy (Å),dz (Å),Fx (eV/Å),Fy (eV/Å),Fz (eV/Å),work (eV)
N1,-1.941,0.676,1.296,0.127,0.097,-0.004,-7.772,-3.227,0.139,0.650
C2,-1.976,-0.774,0.954,-0.171,0.024,0.047,5.061,-1.233,-0.331,0.455
C3,-0.373,-0.899,0.048,0.230,-0.038,0.093,-10.076,-0.049,-5.212,1.400
C4,0.474,-0.172,0.747,-0.160,0.150,0.096,8.085,-1.309,3.039,0.599
C5,0.999,1.024,0.437,-0.067,0.029,-0.063,0.705,0.496,1.111,0.051
C6,2.271,1.405,1.114,0.096,-0.055,-0.088,-2.927,5.092,-1.799,0.201
C7,2.952,0.774,2.023,0.084,0.158,-0.038,-1.339,-6.776,-0.201,0.588
C8,2.439,-0.851,2.071,-0.007,-0.150,-0.146,12.326,6.215,8.386,1.121
C9,1.409,-1.160,1.526,0.071,0.001,0.009,-9.487,-1.178,-4.229,0.356
C10,-0.812,-0.279,-1.323,0.064,-0.043,0.061,1.314,-0.246,-2.311,0.023
C11,-0.249,-0.737,-2.729,0.149,-0.037,-0.149,-4.043,3.538,8.966,1.035
C12,-0.724,0.026,-3.657,0.078,-0.057,0.038,-2.649,4.546,-5.101,0.330
C13,-1.550,1.199,-3.361,0.035,0.064,-0.040,1.499,-3.083,3.196,0.136
S14,-1.782,1.155,-1.409,0.052,-0.026,0.218,0.798,-0.721,-4.120,0.419
H15,-3.131,0.446,1.896,-0.190,-0.202,0.092,4.382,2.111,-1.349,0.692
H16,-1.207,0.860,1.916,0.129,-0.058,0.005,0.845,0.018,1.786,-0.058
H17,-1.681,-1.525,1.756,-0.078,-0.059,0.003,-0.942,1.138,-0.440,-0.003
H18,-2.693,-1.231,0.258,-0.010,-0.053,-0.127,-0.160,1.096,0.409,0.054
H19,-0.435,-1.915,-0.190,-0.016,0.005,0.053,1.334,-1.757,0.514,0.001
H20,0.410,1.679,-0.235,-0.129,0.023,-0.061,1.076,-0.174,0.529,0.088
H21,2.399,2.524,1.008,-0.097,0.041,-0.063,0.548,-1.228,-0.151,0.047
H22,3.861,1.001,2.496,0.128,0.023,-0.103,0.700,0.592,0.542,-0.024
H23,3.122,-1.391,2.975,0.138,-0.022,0.100,-2.080,0.759,-3.096,0.307
H24,1.050,-2.161,1.644,0.033,0.028,0.008,-0.505,-0.477,-0.203,0.016
H25,0.290,-1.504,-2.509,0.067,0.078,0.142,3.591,-4.742,-0.345,0.089
H26,-0.461,-0.223,-4.701,0.067,-0.093,0.016,-0.399,0.529,0.378,0.035
H27,-2.209,1.790,-3.969,-0.173,-0.093,-0.017,0.114,0.071,-0.106,0.012

Sum of the work: 8.622 eV. Energy above the relaxed shape: 9.853 eV